Conformers of CC(=O)N(CCO)c1ccc2ncncc2c1, computed (gas phase, atoms numbered as in the SMILES, hydrogens last, ±0.4 kJ/mol)

conformer: shape | energy above the lowest (kJ/mol)
- 1: C1-C2-N4-C5 179°; C2-N4-C5-C6 -87°; N4-C5-C6-O7 48°; C5-C6-O7-H25 35°; C2-N4-C8-C9 -114°; hydrogen bond O7-H···O3 2.11 Å | 0.00
- 2: C1-C2-N4-C5 175°; C2-N4-C5-C6 -72°; N4-C5-C6-O7 -67°; C5-C6-O7-H25 169°; C2-N4-C8-C9 -54° | 7.20
- 3: C1-C2-N4-C5 -179°; C2-N4-C5-C6 -66°; N4-C5-C6-O7 93°; C5-C6-O7-H25 -46°; C2-N4-C8-C9 117°; hydrogen bond O7-H···O3 1.86 Å | 7.56